Bond lengths and angles (computed, gas phase, atoms numbered as in the SMILES, hydrogens last)

**CN(CC1CCC1)C(=O)CC(N)=O**

| bond | length (Å) |
| --- | --- |
| C1-N2 | 1.454 |
| N2-C3 | 1.457 |
| C3-C4 | 1.516 |
| C4-C5 | 1.548 |
| C5-C6 | 1.544 |
| C6-C7 | 1.545 |
| N2-C8 | 1.355 |
| C8=O9 | 1.228 |
| C8-C10 | 1.517 |
| C10-C11 | 1.522 |
| C11-N12 | 1.355 |
| C11=O13 | 1.216 |
| C7-C4 | 1.543 |

| angle | value (degrees) |
| --- | --- |
| C1-N2-C3 | 116.9 |
| C1-N2-C8 | 116.6 |
| C3-N2-C8 | 123.8 |
| N2-C3-C4 | 113.8 |
| C3-C4-C5 | 120.4 |
| C3-C4-C7 | 117.0 |
| C5-C4-C7 | 88.1 |
| C4-C5-C6 | 88.1 |
| C5-C6-C7 | 88.2 |
| C6-C7-C4 | 88.3 |
| N2-C8-O9 | 122.1 |
| N2-C8-C10 | 118.6 |
| O9-C8-C10 | 119.3 |
| C8-C10-C11 | 109.9 |

**O=C(Nc1cnccn1)c1nccc2c[nH]nc12**

| bond | length (Å) |
| --- | --- |
| O1=C2 | 1.214 |
| C2-N3 | 1.365 |
| N3-C4 | 1.388 |
| C4:C5 | 1.406 |
| C5:N6 | 1.329 |
| N6:C7 | 1.336 |
| C7:C8 | 1.385 |
| C8:N9 | 1.333 |
| C2-C10 | 1.507 |
| C10:N11 | 1.313 |
| N11:C12 | 1.365 |
| C12:C13 | 1.368 |
| C13:C14 | 1.411 |
| C14:C15 | 1.391 |
| C15:N16 | 1.347 |
| N16:N17 | 1.335 |
| N17:C18 | 1.346 |
| N9:C4 | 1.331 |
| C18:C10 | 1.423 |
| C18:C14 | 1.426 |

| angle | value (degrees) |
| --- | --- |
| O1-C2-N3 | 125.4 |
| O1-C2-C10 | 122.3 |
| N3-C2-C10 | 112.3 |
| C2-N3-C4 | 128.1 |
| N3-C4-C5 | 124.2 |
| N3-C4-N9 | 113.8 |
| C5-C4-N9 | 122.0 |
| C4-C5-N6 | 120.8 |
| C5-N6-C7 | 117.2 |
| N6-C7-C8 | 121.5 |
| C7-C8-N9 | 122.1 |
| C8-N9-C4 | 116.4 |
| C2-C10-N11 | 117.2 |
| C2-C10-C18 | 122.0 |

**O=C(O)[C@@H]1O[C@@H]2NCN[C@@H]2S1**

| bond | length (Å) |
| --- | --- |
| O1=C2 | 1.201 |
| C2-O3 | 1.343 |
| C2-C4 | 1.519 |
| C4-O5 | 1.390 |
| O5-C6 | 1.422 |
| C6-N7 | 1.447 |
| N7-C8 | 1.469 |
| C8-N9 | 1.452 |
| N9-C10 | 1.449 |
| C10-S11 | 1.823 |
| S11-C4 | 1.828 |
| C10-C6 | 1.552 |

| angle | value (degrees) |
| --- | --- |
| O1-C2-O3 | 123.7 |
| O1-C2-C4 | 126.4 |
| O3-C2-C4 | 109.9 |
| C2-C4-O5 | 113.2 |
| C2-C4-S11 | 110.1 |
| O5-C4-S11 | 108.3 |
| C4-O5-C6 | 114.2 |
| O5-C6-N7 | 115.9 |
| O5-C6-C10 | 110.9 |
| N7-C6-C10 | 103.2 |
| C6-N7-C8 | 108.1 |
| N7-C8-N9 | 104.5 |
| C8-N9-C10 | 104.0 |
| N9-C10-S11 | 111.8 |

**O=C(O)[C@@H]1O[C@H]2NCN[C@H]2S1**

| bond | length (Å) |
| --- | --- |
| O1=C2 | 1.202 |
| C2-O3 | 1.343 |
| C2-C4 | 1.516 |
| C4-O5 | 1.384 |
| O5-C6 | 1.425 |
| C6-N7 | 1.438 |
| N7-C8 | 1.451 |
| C8-N9 | 1.468 |
| N9-C10 | 1.449 |
| C10-S11 | 1.835 |
| S11-C4 | 1.825 |
| C10-C6 | 1.566 |

| angle | value (degrees) |
| --- | --- |
| O1-C2-O3 | 124.0 |
| O1-C2-C4 | 124.7 |
| O3-C2-C4 | 111.2 |
| C2-C4-O5 | 112.4 |
| C2-C4-S11 | 107.6 |
| O5-C4-S11 | 107.3 |
| C4-O5-C6 | 112.7 |
| O5-C6-N7 | 108.0 |
| O5-C6-C10 | 109.7 |
| N7-C6-C10 | 106.0 |
| C6-N7-C8 | 104.9 |
| N7-C8-N9 | 103.3 |
| C8-N9-C10 | 104.9 |
| N9-C10-S11 | 114.9 |

**O=C(CCCO)NCCl**

| bond | length (Å) |
| --- | --- |
| O1=C2 | 1.219 |
| C2-C3 | 1.506 |
| C3-C4 | 1.536 |
| C4-C5 | 1.525 |
| C5-O6 | 1.414 |
| C2-N7 | 1.370 |
| N7-C8 | 1.417 |
| C8-Cl9 | 1.805 |

| angle | value (degrees) |
| --- | --- |
| O1-C2-C3 | 122.5 |
| O1-C2-N7 | 121.5 |
| C3-C2-N7 | 115.9 |
| C2-C3-C4 | 111.2 |
| C3-C4-C5 | 113.0 |
| C4-C5-O6 | 112.5 |
| C2-N7-C8 | 120.6 |
| N7-C8-Cl9 | 112.3 |